Enthalpies of isomers, calculated (isolated molecules, 298.15 K)

**C9H15NO6S (±3 kJ/mol)**

| isomer | ΔH relative to the lowest isomer listed (kJ/mol) |
| --- | --- |
| COC(=O)[C@H]1C[C@H]2[C@@H](C1)OCO[C@H]2S(N)(=O)=O | 0.0 |
| O=C(O)NS(=O)(=O)C1(OC2CC2)CCOCC1 | 69.5 |
| COc1oc(S(N)(=O)=O)c(CCO)c1CCO | 110.1 |
| CO[C@H]1C[C@H](C(=O)S(C)(=O)=O)[C@H](O)[C@H]1/C=N\O | 225.2 |

**C3H5ClN2O4 (±1.9 kJ/mol)**

| isomer | ΔH relative to the lowest isomer listed (kJ/mol) |
| --- | --- |
| O=C(NCCl)OC[N+](=O)[O-] | 0.0 |
| O=C(NC[N+](=O)[O-])OCCl | 4.1 |
| O=[N+]([O-])CC[C@H](Cl)[N+](=O)[O-] | 310.5 |

**C12H12ClNO2 (±1.1 kJ/mol)**

| isomer | ΔH relative to the lowest isomer listed (kJ/mol) |
| --- | --- |
| CC(=O)N/C=C\C(=O)Cc1ccc(Cl)cc1 | 0.0 |
| CC(=O)N/C=C/C(=O)Cc1ccc(Cl)cc1 | 21.8 |